# Calculated bonds broken and formed (isolated molecules, 298.15 K, bond dissociation enthalpies in kJ/mol, machine-learned potential, ±2 kJ/mol)

N#CCC=NCCC#N + methane, C → CC=NCCC#N + acetonitrile, CC#N: ΔH -5.4 kJ/mol
  broken: C-C in N#CCC=NCCC#N 347.3, C-H in methane, C 438.0
  formed: C-C in CC=NCCC#N 387.6, C-H in acetonitrile, CC#N 403.1

N#CCCN=C[N+](=O)[O-] + methane, C → CCCN=C[N+](=O)[O-] + hydrogen cyanide, C#N: ΔH 32.6 kJ/mol
  broken: C-C in N#CCCN=C[N+](=O)[O-] 502.4, C-H in methane, C 438.0
  formed: C-C in CCCN=C[N+](=O)[O-] 379.5, C-H in hydrogen cyanide, C#N 528.3

NC(=O)CN=CC(=O)O + hydrogen sulfide, S → NC(=O)CS + N=CC(=O)O: ΔH 4.7 kJ/mol
  broken: C-N in NC(=O)CN=CC(=O)O 314.1, S-H in hydrogen sulfide, S 380.5
  formed: C-S in NC(=O)CS 299.2, N-H in N=CC(=O)O 390.7

NCC=NCC(=O)O + chlorine, ClCl → O=C(O)CN=CCCl + NCl: ΔH -0.5 kJ/mol
  broken: C-N in NCC=NCC(=O)O 309.4, Cl-Cl in chlorine, ClCl 242.0
  formed: C-Cl in O=C(O)CN=CCCl 295.5, N-Cl in NCl 256.4

NCC=NCCl + hydrogen, [H][H] → chloromethane, CCl + N=CCN: ΔH -52.3 kJ/mol
  broken: C-N in NCC=NCCl 305.5, H-H in hydrogen, [H][H] 435.4
  formed: C-H in chloromethane, CCl 414.8, N-H in N=CCN 378.4